Electron affinities of radicals (calculated, gas phase, 298.15 K, from a machine-learned potential, ±0.4 kcal/mol)

radical           anion              electron affinity (kcal/mol)
[O]CCC#CCS        [O-]CCC#CCS        49.4
[O]CCC#CCBr       [O-]CCC#CCBr       50.6
[O]CC#CCl         [O-]CC#CCl         52.3
[O]CC#CBr         [O-]CC#CBr         52.8
[O]CC#CCC(F)(F)F  [O-]CC#CCC(F)(F)F  53.0
OCCC#CC[S]        OCCC#CC[S-]        58.6
[O]B(O)C#CCCF     [O-]B(O)C#CCCF     79.7